Reaction enthalpies from bond strengths (computed, isolated molecules, 298.15 K, bond dissociation enthalpies in kJ/mol, machine-learned potential, ±2 kJ/mol)

C1CCc2nonc2C1 + chlorine (ClCl) → hydrogen chloride (Cl) + ClC1CCc2nonc2C1; broken H-C in C1CCc2nonc2C1 415.7, Cl-Cl in chlorine (ClCl) 242.0; formed H-Cl in hydrogen chloride (Cl) 431.1, C-Cl in ClC1CCc2nonc2C1 353.4; ΔH 657.7 - 784.5 = -126.8 kJ/mol